Reaction energies (calculated, isolated molecules, 298.15 K, ±2 to 4 kJ/mol)

reaction	type	heat of reaction (kJ/mol)
CCC(=O)CC(O)C(C)C + methane, C -> CC(C)C(O)CC=O + propane, CCC	exchange of groups with methane	44
CCC(=O)CC(O)C(C)C -> CCC(=O)CC(=O)C(C)C + hydrogen, [H][H]	loss of hydrogen from the alcohol	69
CCC(=O)CC(O)C(C)C + water, O -> CCC(O)(O)CC(O)C(C)C	hydration of the carbonyl group	-18
CCC(=O)CC(O)C(C)C -> CCC(=O)C=CC(C)C + water, O	loss of water	45
CCC(O)CC(=O)Cc1ccc(C)cc1 + chlorine, ClCl -> CCC(O)CC(=O)Cc1ccc(C)cc1Cl + hydrogen chloride, Cl	chlorination of the aromatic ring	-125
CCC(O)CC(=O)Cc1ccc(C)cc1 -> CC=CCC(=O)Cc1ccc(C)cc1 + water, O	loss of water	55
CCC(O)CC(=O)Cc1ccc(C)cc1 -> CCC(=O)CC(=O)Cc1ccc(C)cc1 + hydrogen, [H][H]	loss of hydrogen from the alcohol	69
CCC(O)CC(=O)Cc1ccc(C)cc1 + methanol, CO -> CCC(O)CC(O)(Cc1ccc(C)cc1)OC	addition of methanol to the carbonyl group	-36
CCC(O)CC(C)=O -> CCC(=O)CC(C)=O + hydrogen, [H][H]	loss of hydrogen from the alcohol	69
CCC(O)CC(C)=O + hydrogen, [H][H] -> CCC(O)CC(C)O	hydrogenation of the C=O bond	-52
CCC(O)CC(C)=O -> CCC=CC(C)=O + water, O	loss of water	48
CCC(O)CC(C)=O + hydroxylamine, NO -> CCC(O)CC(C)=NO + water, O	oxime formation	-37
CCCC(=O)CC(O)C(C)(C)C + chlorine, ClCl -> CC(Cl)CC(=O)CC(O)C(C)(C)C + hydrogen chloride, Cl	chlorination of a saturated carbon	-131
CCCC(=O)CC(O)C(C)(C)C -> CCCC(=O)C=CC(C)(C)C + water, O	loss of water	44
CCCC(=O)CC(O)C(C)(C)C + hydroxylamine, NO -> CCCC(CC(O)C(C)(C)C)=NO + water, O	oxime formation	-36
CCCC(=O)CC(O)C(C)(C)C + methylamine, CN -> CCCC(CC(O)C(C)(C)C)=NC + water, O	imine formation with methylamine	-3
CCCC(=O)CC(O)c1ccc([N+](=O)[O-])cc1 + nitric acid, O[N+](=O)[O-] -> CCCC(=O)CC(O)c1ccc([N+](=O)[O-])c([N+](=O)[O-])c1 + water, O	nitration of the aromatic ring with nitric acid	-82
CCCC(=O)CC(O)c1ccc([N+](=O)[O-])cc1 + chlorine, ClCl -> CC(Cl)CC(=O)CC(O)c1ccc([N+](=O)[O-])cc1 + hydrogen chloride, Cl	chlorination of a saturated carbon	-126
CCCC(=O)CC(O)c1ccc([N+](=O)[O-])cc1 + chlorine, ClCl -> CCCC(=O)CC(O)c1ccc([N+](=O)[O-])cc1Cl + hydrogen chloride, Cl	chlorination of the aromatic ring	-120
CCCC(=O)CC(O)c1ccc([N+](=O)[O-])cc1 + methanol, CO -> CCCC(O)(CC(O)c1ccc([N+](=O)[O-])cc1)OC	addition of methanol to the carbonyl group	-35
CN(C)CC(=O)CC(O)O + methanol, CO -> COC(O)(CC(O)O)CN(C)C	addition of methanol to the carbonyl group	-44
CN(C)CC(=O)CC(O)O + methane, C -> CCC(=O)CN(C)C + OCO	exchange of groups with methane	42
CN(C)CC(=O)CC(O)O + hydrogen, [H][H] -> CN(C)CC(O)CC(O)O	hydrogenation of the C=O bond	-66
CN(C)CC(=O)CC(O)O + chlorine, ClCl -> CN(C)CC(=O)C(Cl)C(O)O + hydrogen chloride, Cl	chlorination of a saturated carbon	-106
COC(=O)C(O)CC(=O)CCC(C)=O + methane, C -> CCCC(C)=O + COC(=O)C(O)CC=O	exchange of groups with methane	55
COC(=O)C(O)CC(=O)CCC(C)=O + methane, C -> CC(=O)CCC=O + CCC(O)C(=O)OC	exchange of groups with methane	45
COC(=O)C(O)CC(=O)CCC(C)=O + hydrogen cyanide, C#N -> COC(=O)C(O)CC(O)(C#N)CCC(C)=O	addition of hydrogen cyanide to the carbonyl group	-38
COC(=O)C(O)CC(=O)CCC(C)=O + chlorine, ClCl -> COC(=O)C(O)CC(=O)C(Cl)CC(C)=O + hydrogen chloride, Cl	chlorination of a saturated carbon	-112
COC(=O)C(O)CC(=O)CS + methane, C -> CC(=O)CS + COC(=O)C(C)O	exchange of groups with methane	12
COC(=O)C(O)CC(=O)CS + hydroxylamine, NO -> COC(=O)C(O)CC(CS)=NO + water, O	oxime formation	-45
COC(=O)C(O)CC(=O)CS + chlorine, ClCl -> COC(=O)C(O)C(Cl)C(=O)CS + hydrogen chloride, Cl	chlorination of a saturated carbon	-110
COC(=O)C(O)CC(=O)CS + water, O -> methanol, CO + O=C(CS)CC(O)C(=O)O	hydrolysis of the C(=O)-O bond	21
COC(=O)CC(=O)CC(O)c1ccccc1 + chlorine, ClCl -> COC(=O)CC(=O)CC(O)c1cccc(Cl)c1 + hydrogen chloride, Cl	chlorination of the aromatic ring	-128
COC(=O)CC(=O)CC(O)c1ccccc1 + chlorine, ClCl -> COC(=O)CC(=O)C(Cl)C(O)c1ccccc1 + hydrogen chloride, Cl	chlorination of a saturated carbon	-115
COC(=O)CC(=O)CC(O)c1ccccc1 + chlorine, ClCl -> COC(=O)CC(=O)CC(O)c1ccccc1Cl + hydrogen chloride, Cl	chlorination of the aromatic ring	-127
COC(=O)CC(=O)CC(O)c1ccccc1 + chlorine, ClCl -> O=C(CC(=O)OCCl)CC(O)c1ccccc1 + hydrogen chloride, Cl	chlorination of a saturated carbon	-111
COCC(=O)CC(N)O + chlorine, ClCl -> COCC(=O)C(Cl)C(N)O + hydrogen chloride, Cl	chlorination of a saturated carbon	-110
COCC(=O)CC(N)O + methanol, CO -> COCC(O)(CC(N)O)OC	addition of methanol to the carbonyl group	-35
COCC(=O)CC(N)O -> COCC(=O)CC(N)=O + hydrogen, [H][H]	loss of hydrogen from the alcohol	14
COCC(=O)CC(N)O -> COCC(=O)C=CN + water, O	loss of water	12
COCC(=O)CC(O)Br + hydrogen, [H][H] -> COCC(O)CC(O)Br	hydrogenation of the C=O bond	-79
COCC(=O)CC(O)Br + hydrogen cyanide, C#N -> COCC(O)(C#N)CC(O)Br	addition of hydrogen cyanide to the carbonyl group	-42
COCC(=O)CC(O)Br + methanol, CO -> COCC(O)(CC(O)Br)OC	addition of methanol to the carbonyl group	-36
COCC(=O)CC(O)Br + methane, C -> CC(=O)CC(O)Br + dimethyl ether, COC	exchange of groups with methane	11
COCC(=O)CC(O)C#N + water, O -> COCC(=O)CC(O)C(N)=O	addition of water to the C≡N bond	-99
COCC(=O)CC(O)C#N + methane, C -> CCC(=O)COC + N#CCO	exchange of groups with methane	32
COCC(=O)CC(O)C#N + hydrogen, [H][H] -> COCC(O)CC(O)C#N	hydrogenation of the C=O bond	-71
COCC(=O)CC(O)C#N -> COCC(=O)C=CC#N + water, O	loss of water	36